**Conformers (computed, gas phase, atoms numbered as in the SMILES, hydrogens last, from a machine-learned potential, ±0.1 kcal/mol)**

O=S(=O)(CSc1cn(/C=C\n2cccn2)nn1)Nc1nccnn1:

conformer	shape	energy above the lowest (kcal/mol)
1	O1-S2-C4-S5 -168°; S2-C4-S5-C6 -62°; C4-S5-C6-C7 104°; C7-N8-C9-C10 -33°; C9-C10-N11-C12 158°; hydrogen bond N18-H···N15 1.95 Å	0.00
2	O1-S2-C4-S5 55°; S2-C4-S5-C6 -87°; C4-S5-C6-C7 10°; C7-N8-C9-C10 31°; C9-C10-N11-C12 32°	3.10
3	O1-S2-C4-S5 42°; S2-C4-S5-C6 96°; C4-S5-C6-C7 -162°; C7-N8-C9-C10 96°; C9-C10-N11-C12 8°	4.03
4	O1-S2-C4-S5 -48°; S2-C4-S5-C6 82°; C4-S5-C6-C7 -116°; C7-N8-C9-C10 -4°; C9-C10-N11-C12 178°	5.57
5	O1-S2-C4-S5 48°; S2-C4-S5-C6 -81°; C4-S5-C6-C7 117°; C7-N8-C9-C10 5°; C9-C10-N11-C12 -178°	5.78

C=CCC(=O)CCC(=O)[S@@](C)=O:

conformer	shape	energy above the lowest (kcal/mol)
1	C1-C2-C3-C4 117°; C2-C3-C4-O5 95°; C3-C4-C6-C7 173°; C4-C6-C7-C8 -63°; C6-C7-C8-O9 -24°	0.00
2	C1-C2-C3-C4 -10°; C2-C3-C4-O5 100°; C3-C4-C6-C7 179°; C4-C6-C7-C8 -64°; C6-C7-C8-O9 -25°	0.24
3	C1-C2-C3-C4 115°; C2-C3-C4-O5 100°; C3-C4-C6-C7 -173°; C4-C6-C7-C8 41°; C6-C7-C8-O9 -150°	1.00
4	C1-C2-C3-C4 114°; C2-C3-C4-O5 89°; C3-C4-C6-C7 174°; C4-C6-C7-C8 68°; C6-C7-C8-O9 20°	1.60
5	C1-C2-C3-C4 115°; C2-C3-C4-O5 96°; C3-C4-C6-C7 -179°; C4-C6-C7-C8 69°; C6-C7-C8-O9 11°	1.66

C=C[C@@H](OC/C=C/CF)C(N)=O:

conformer	shape	energy above the lowest (kcal/mol)
1	C1-C2-C3-O4 -1°; C2-C3-O4-C5 -88°; C3-O4-C5-C6 -83°; O4-C5-C6-C7 -5°; C6-C7-C8-F9 120°	0.00
2	C1-C2-C3-O4 5°; C2-C3-O4-C5 -156°; C3-O4-C5-C6 74°; O4-C5-C6-C7 -120°; C6-C7-C8-F9 123°	0.09
3	C1-C2-C3-O4 125°; C2-C3-O4-C5 -69°; C3-O4-C5-C6 -68°; O4-C5-C6-C7 123°; C6-C7-C8-F9 1°	0.33
4	C1-C2-C3-O4 -4°; C2-C3-O4-C5 -87°; C3-O4-C5-C6 171°; O4-C5-C6-C7 121°; C6-C7-C8-F9 121°	0.43
5	C1-C2-C3-O4 4°; C2-C3-O4-C5 -143°; C3-O4-C5-C6 -64°; O4-C5-C6-C7 114°; C6-C7-C8-F9 -123°	0.49

C=C[C@@H](OC/C=C\CF)C(N)=O:

conformer	shape	energy above the lowest (kcal/mol)
1	C1-C2-C3-O4 4°; C2-C3-O4-C5 -161°; C3-O4-C5-C6 -163°; O4-C5-C6-C7 111°; C6-C7-C8-F9 -113°	0.00
2	C1-C2-C3-O4 133°; C2-C3-O4-C5 -165°; C3-O4-C5-C6 -166°; O4-C5-C6-C7 10°; C6-C7-C8-F9 74°	0.24
3	C1-C2-C3-O4 4°; C2-C3-O4-C5 -148°; C3-O4-C5-C6 -70°; O4-C5-C6-C7 100°; C6-C7-C8-F9 15°	0.77
4	C1-C2-C3-O4 -5°; C2-C3-O4-C5 -85°; C3-O4-C5-C6 170°; O4-C5-C6-C7 105°; C6-C7-C8-F9 120°	0.93
5	C1-C2-C3-O4 137°; C2-C3-O4-C5 -166°; C3-O4-C5-C6 -164°; O4-C5-C6-C7 109°; C6-C7-C8-F9 -110°	1.16

CC(C)(C)N1CCN(S)CC1:

conformer	shape	energy above the lowest (kcal/mol)
1	C1-C2-N5-C6 63°; C7-N8-S9-H25 64°; C2 on N5 equatorial; S9 on N8 equatorial	0.00
2	C1-C2-N5-C6 -61°; C7-N8-S9-H25 -119°; C2 on N5 equatorial; S9 on N8 equatorial	2.66
3	C1-C2-N5-C6 74°; C7-N8-S9-H25 67°	6.93

COc1ccncc1NC(=O)[C@@H]1CCCCN[C@@H]2[C@@H]1OC[C@@H]2SC:

conformer	shape	energy above the lowest (kcal/mol)
1	C1-O2-C3-C4 0°; C7-C8-N9-C10 -16°; C8-N9-C10-O11 7°; N9-C10-C12-C13 180°; C21-C22-S23-C24 -42°; hydrogen bond N9-H···O20 1.98 Å	0.00
2	C1-O2-C3-C4 0°; C7-C8-N9-C10 -14°; C8-N9-C10-O11 8°; N9-C10-C12-C13 -179°; C21-C22-S23-C24 176°; hydrogen bond N9-H···O20 2.00 Å	1.12
3	C1-O2-C3-C4 0°; C7-C8-N9-C10 -7°; C8-N9-C10-O11 0°; N9-C10-C12-C13 -94°; C21-C22-S23-C24 -58°	3.13
4	C1-O2-C3-C4 0°; C7-C8-N9-C10 1°; C8-N9-C10-O11 -2°; N9-C10-C12-C13 -90°; C21-C22-S23-C24 78°	4.17
5	C1-O2-C3-C4 -2°; C7-C8-N9-C10 -19°; C8-N9-C10-O11 5°; N9-C10-C12-C13 172°; C21-C22-S23-C24 68°; hydrogen bond N9-H···O20 1.89 Å	4.39